# Electron affinities of radicals, calculated (isolated molecules, 298.15 K, ±2 kJ/mol)

radical          anion             electron affinity (kJ/mol)
CC(C)CCC[CH]C=O  CC(C)CCC[CH-]C=O  176.6
CC(C)CCCCC[O]    CC(C)CCCCC[O-]    189.9
CC(C)CCCC[S]     CC(C)CCCC[S-]     198.7